## Geometry (computed, isolated molecules, Å, at the energy minimum)

7
C3BrNO2
Br -1.218 -1.663 1.735
C 0.717 0.831 -1.071
C 0.140 -0.368 -0.454
O 0.159 -1.441 -0.983
C -0.484 -0.102 0.928
O -0.492 0.977 1.417
N 1.178 1.765 -1.574
SMILES: N#CC(=O)C(=O)Br

18
C9H5NO3
C 0.245 2.718 1.396
O 0.492 -1.144 -0.115
C 0.357 0.168 0.366
O 0.854 -3.647 -1.008
O -1.323 -0.982 -1.478
H -1.659 -0.076 1.058
C -0.075 -3.013 -1.422
C 1.469 0.983 0.255
C -0.809 0.585 0.985
H -1.760 2.220 1.982
C 1.406 2.271 0.776
C -1.026 -3.570 -2.396
H 2.359 0.608 -0.227
H 0.199 3.719 1.799
C -0.857 1.875 1.500
N -1.747 -4.060 -3.156
H 2.266 2.920 0.697
C -0.393 -1.573 -1.011
SMILES: N#CC(=O)C(=O)Oc1ccccc1

16
C8H4N2O2
C 0.903 0.854 -0.204
C 1.361 -1.219 -1.907
N -3.013 0.335 3.677
O -1.745 -1.367 0.908
H 1.572 -2.025 -2.597
C -1.619 0.883 1.515
H 0.766 1.705 0.443
H 2.675 1.643 -1.125
C -1.122 -0.344 0.741
C 0.029 -0.229 -0.188
C 1.975 0.819 -1.091
H -0.389 -2.149 -1.062
C -2.418 0.548 2.707
N 2.211 -0.186 -1.933
O -1.454 2.024 1.174
C 0.268 -1.292 -1.058
SMILES: N#CC(=O)C(=O)c1ccncc1

15
C6H5NO3
C 0.545 0.795 -0.223
H 0.935 1.818 1.610
O -0.227 -2.872 0.408
H -1.410 -3.170 -1.327
C -0.160 -0.422 0.385
N 1.737 4.061 -0.464
O -0.771 -0.303 1.420
C 0.497 2.044 0.637
H -0.545 2.298 0.831
C -0.069 -1.700 -0.381
C -1.285 -2.526 -0.467
C 1.189 3.166 0.017
H -2.180 -2.167 0.025
O 1.071 0.727 -1.304
H 0.671 -1.749 -1.167
SMILES: N#CCC(=O)C(=O)[C@@H]1CO1

13
C5H4ClNO2
C -1.864 0.319 1.255
C 0.073 0.202 -0.444
Cl -2.492 -1.299 0.853
H -2.067 0.524 2.299
C 1.486 -0.308 -0.650
H -2.347 1.031 0.594
C 1.882 -0.296 -2.051
H 2.167 0.296 -0.051
C -0.377 0.269 1.021
O 0.445 0.291 1.904
N 2.204 -0.290 -3.160
O -0.657 0.582 -1.321
H 1.547 -1.322 -0.250
SMILES: N#CCC(=O)C(=O)CCl